# Computed reaction enthalpies from bond strengths (gas phase, 298.15 K, bond dissociation enthalpies in kcal/mol, machine-learned potential, ±0.4 kcal/mol)

CCCl (chloroethane) + N (ammonia) -> CN (methylamine) + CCl (chloromethane); broken C-C in CCCl (chloroethane) 89.2, N-H in N (ammonia) 107.2; formed C-N in CN (methylamine) 84.2, C-H in CCl (chloromethane) 99.1; ΔH 196.4 - 183.3 = 13.1 kcal/mol

FCCOCBr + ClCl (chlorine) -> ClCOCBr + FCCl; broken C-C in FCCOCBr 90.0, Cl-Cl in ClCl (chlorine) 57.8; formed C-Cl in ClCOCBr 83.8, C-Cl in FCCl 84.9; ΔH 147.8 - 168.7 = -20.9 kcal/mol

C[SiH2]CS + CCl (chloromethane) -> C (methane) + C[SiH2]C(S)Cl; broken H-C in C[SiH2]CS 89.7, C-Cl in CCl (chloromethane) 83.6; formed H-C in C (methane) 104.7, C-Cl in C[SiH2]C(S)Cl 71.7; ΔH 173.3 - 176.4 = -3.1 kcal/mol